A relaxed molecule, calculated positions (Å). Atoms in the order of the SMILES, hydrogens last

COC(C)(OC)[Si](C)(C)C

28
COC(C)(OC)[Si](C)(C)C
C -2.078 -0.803 -1.015
O -1.772 0.395 -0.329
C -0.562 0.366 0.418
C -0.467 1.763 1.011
O -0.613 -0.641 1.419
C -1.616 -0.462 2.409
Si 1.024 -0.059 -0.590
C 1.171 -1.896 -0.894
C 2.489 0.489 0.430
C 0.971 0.894 -2.195
H -1.436 -0.940 -1.889
H -1.983 -1.671 -0.362
H -3.109 -0.713 -1.351
H 0.318 1.806 1.764
H -0.244 2.486 0.227
H -1.418 2.046 1.461
H -1.341 0.320 3.118
H -1.699 -1.407 2.938
H -2.576 -0.214 1.954
H 0.464 -2.261 -1.636
H 2.178 -2.131 -1.244
H 1.000 -2.441 0.035
H 2.505 1.569 0.580
H 2.475 0.010 1.409
H 3.419 0.207 -0.067
H 0.911 1.969 -2.013
H 0.111 0.615 -2.805
H 1.873 0.708 -2.781